Molecules relaxed and distorted: calculated positions (Å); atoms in the order of the SMILES, hydrogens last

CC(=O)NC1=CCC[C@@H]1Cl

Relaxed:
C1: at (1.404, 3.157, 0.573)
C2: at (0.720, 1.862, 0.933)
O3: at (0.376, 1.593, 2.065)
N4: at (0.480, 1.031, -0.132)
C5: at (-0.120, -0.222, -0.062)
C6: at (-0.548, -0.926, 0.994)
C7: at (-1.201, -2.208, 0.553)
C8: at (-0.761, -2.344, -0.915)
C9: at (-0.462, -0.913, -1.349)
Cl10: at (0.869, -0.814, -2.561)
H11: at (1.982, 3.489, 1.429)
H12: at (2.052, 3.062, -0.296)
H13: at (0.645, 3.909, 0.359)
H14: at (0.873, 1.278, -1.025)
H15: at (-0.490, -0.588, 2.014)
H16: at (-0.891, -3.064, 1.152)
H17: at (-2.288, -2.135, 0.636)
H18: at (-1.497, -2.824, -1.556)
H19: at (0.165, -2.915, -0.968)
H20: at (-1.304, -0.430, -1.843)

3.8 kcal/mol higher:
C1: at (1.404, 3.157, 0.573)
C2: at (0.720, 1.862, 0.933)
O3: at (0.376, 1.593, 2.065)
N4: at (0.480, 1.031, -0.132)
C5: at (-0.120, -0.222, -0.062)
C6: at (-0.548, -0.926, 0.994)
C7: at (-1.201, -2.208, 0.553)
C8: at (-0.761, -2.344, -0.915)
C9: at (-0.462, -0.913, -1.349)
Cl10: at (0.869, -0.814, -2.561)
H11: at (2.040, 3.524, 1.515)
H12: at (2.052, 3.062, -0.296)
H13: at (0.645, 3.909, 0.359)
H14: at (0.873, 1.278, -1.025)
H15: at (-0.490, -0.588, 2.014)
H16: at (-0.891, -3.064, 1.152)
H17: at (-2.288, -2.135, 0.636)
H18: at (-1.497, -2.824, -1.556)
H19: at (0.165, -2.915, -0.968)
H20: at (-1.304, -0.430, -1.843)

C=C/C=C(/CC=C)C(=O)CC#N

6.2 kcal/mol higher:
C1: at (3.576, -0.060, -1.555)
C2: at (2.521, -0.351, -0.780)
C3: at (1.375, 0.536, -0.724)
C4: at (0.234, 0.396, -0.014)
C5: at (-0.832, 1.457, -0.072)
C6: at (-2.179, 1.069, -0.723)
C7: at (-2.283, -0.134, -1.385)
C8: at (-0.006, -0.796, 0.848)
O9: at (0.507, -1.875, 0.664)
C10: at (-0.965, -0.584, 2.023)
C11: at (-1.088, -1.772, 2.858)
N12: at (-1.203, -2.696, 3.541)
H13: at (4.434, -0.713, -1.602)
H14: at (3.595, 0.835, -2.162)
H15: at (2.505, -1.256, -0.193)
H16: at (1.469, 1.441, -1.317)
H17: at (-1.065, 1.823, 0.932)
H18: at (-0.439, 2.323, -0.609)
H19: at (-2.942, 1.707, -0.655)
H20: at (-3.234, -0.375, -1.837)
H21: at (-1.484, -0.854, -1.498)
H22: at (-0.616, 0.251, 2.631)
H23: at (-1.947, -0.312, 1.633)

Relaxed:
C1: at (3.576, -0.060, -1.555)
C2: at (2.521, -0.351, -0.780)
C3: at (1.375, 0.536, -0.724)
C4: at (0.234, 0.396, -0.014)
C5: at (-0.832, 1.457, -0.072)
C6: at (-2.113, 1.013, -0.730)
C7: at (-2.283, -0.134, -1.385)
C8: at (-0.006, -0.796, 0.848)
O9: at (0.507, -1.875, 0.664)
C10: at (-0.965, -0.584, 2.023)
C11: at (-1.088, -1.772, 2.858)
N12: at (-1.203, -2.696, 3.541)
H13: at (4.434, -0.713, -1.602)
H14: at (3.595, 0.835, -2.162)
H15: at (2.505, -1.256, -0.193)
H16: at (1.469, 1.441, -1.317)
H17: at (-1.065, 1.823, 0.932)
H18: at (-0.439, 2.323, -0.609)
H19: at (-2.942, 1.707, -0.655)
H20: at (-3.234, -0.375, -1.837)
H21: at (-1.484, -0.854, -1.498)
H22: at (-0.616, 0.251, 2.631)
H23: at (-1.947, -0.312, 1.633)